**Reaction enthalpies from bond strengths, computed (isolated molecules, 298.15 K, bond dissociation enthalpies in kJ/mol, ±2 kJ/mol)**

CN(C)c1nc[nH]n1 + C (methane) -> CC (ethane) + CNc1nc[nH]n1: ΔH -9.3 kJ/mol
  broken: C-N in CN(C)c1nc[nH]n1 317.1, C-H in C (methane) 438.0
  formed: C-C in CC (ethane) 376.5, N-H in CNc1nc[nH]n1 387.9

CSCCCOC(C)=O + O (water) -> CC(=O)OCCO + CSC (dimethyl sulfide): ΔH 51.8 kJ/mol
  broken: C-C in CSCCCOC(C)=O 347.2, O-H in O (water) 496.4
  formed: C-O in CC(=O)OCCO 400.7, C-H in CSC (dimethyl sulfide) 391.1

C#CCCC(C)C#N + N (ammonia) -> C#CCCC(C)N + C#N (hydrogen cyanide): ΔH 61.3 kJ/mol
  broken: C-C in C#CCCC(C)C#N 502.6, N-H in N (ammonia) 448.6
  formed: C-N in C#CCCC(C)N 361.6, C-H in C#N (hydrogen cyanide) 528.3